Calculated geometry and vibrations (isolated molecules, Å, at the energy minimum)

CC[C@@H]1C[C@@H]2CCC[C@H]2CCO1, C11H20O:

32
CC[C@@H]1C[C@@H]2CCC[C@H]2CCO1
H 4.249 0.014 0.624
H 1.279 1.205 0.573
H 0.123 -0.036 -1.953
C 2.458 -1.034 1.305
C 0.100 0.686 -1.131
H -0.023 0.158 2.177
C 2.593 0.212 -0.806
H 3.905 -1.447 -0.274
H -4.503 1.454 -1.573
C 1.069 -0.900 0.681
C 3.442 -0.587 0.208
H -2.343 0.483 -2.365
H -1.334 1.222 0.397
H -4.012 0.121 -0.526
C -0.050 -0.831 1.711
H 0.264 1.676 -1.568
H -2.207 -0.644 1.753
C -1.294 0.624 -0.524
H 2.475 -0.356 -1.731
H 3.041 1.168 -1.072
C -2.361 1.125 -1.481
C 1.219 0.379 -0.150
H 0.129 -1.551 2.513
H -1.621 -2.190 1.132
H 2.520 -0.361 2.164
H -3.790 1.789 0.002
H 2.655 -2.042 1.671
H -2.092 2.131 -1.809
O -1.600 -0.734 -0.219
C -3.749 1.123 -0.860
C -1.436 -1.117 1.132
H 0.894 -1.741 -0.000

Frequencies (harmonic, cm-1): 42, 76, 96, 136, 143, 194, 223, 273, 294, 312, 329, 335, 438, 477, 544, 565, 622, 640, 762, 777, 794, 837, 861, 900, 925, 938, 953, 967, 994, 1029, 1033, 1047, 1060, 1081, 1104, 1130, 1136, 1147, 1165, 1173, 1200, 1215, 1249, 1250, 1270, 1281, 1292, 1301, 1306, 1323, 1329, 1340, 1344, 1354, 1378, 1386, 1406, 1408, 1412, 1412, 1420, 1473, 1486, 1492, 1495, 1499, 1504, 1513, 1517, 1521, 2973, 2978, 2988, 3011, 3016, 3022, 3031, 3035, 3036, 3038, 3057, 3062, 3064, 3078, 3083, 3090, 3091, 3109, 3112, 3126
Zero-point energy: 8.055 eV
Entropy at 298.15 K (vibrations below 60 cm^-1 counted as 60): 448.5 J/(mol K)
Rotational constants (GHz): 1.910, 0.578, 0.472

CC[C@@H]1C[C@H]2CCC[C@H]2CCO1, C11H20O:

32
CC[C@@H]1C[C@H]2CCC[C@H]2CCO1
C -1.272 -2.215 -2.176
C -0.588 -0.967 -2.723
H -1.661 -0.181 1.394
C 0.533 1.034 -1.616
H 0.946 1.286 -2.596
H -2.099 -2.564 -2.791
H 2.544 1.270 -0.884
C -1.703 -1.756 -0.786
C 0.164 0.959 1.339
C -0.522 -0.916 -0.265
O 1.404 0.781 0.671
H 0.139 -1.557 0.320
C 0.367 0.443 2.753
H 1.447 2.560 -0.373
H -0.547 -3.029 -2.094
H -1.961 -2.573 -0.114
H -0.577 0.561 3.290
H 2.436 1.014 2.988
H 1.213 -0.982 -1.556
H -1.349 -0.224 -2.978
H -0.054 2.036 1.384
H -2.589 -1.120 -0.883
H 0.010 -1.146 -3.616
H -0.403 1.590 -1.531
C 1.485 1.155 3.497
C 1.529 1.481 -0.550
C 0.253 -0.459 -1.545
H -1.593 0.920 0.044
H 1.579 0.779 4.515
H 1.289 2.226 3.552
H 0.570 -0.630 2.698
C -0.991 0.224 0.631

Frequencies (harmonic, cm-1): 21, 84, 108, 174, 196, 224, 260, 276, 298, 319, 350, 403, 457, 490, 546, 562, 624, 659, 760, 776, 836, 844, 876, 887, 932, 937, 941, 956, 984, 1013, 1016, 1037, 1050, 1070, 1082, 1111, 1127, 1151, 1171, 1175, 1195, 1203, 1243, 1255, 1262, 1281, 1293, 1307, 1316, 1332, 1339, 1342, 1349, 1353, 1356, 1382, 1394, 1403, 1410, 1413, 1417, 1483, 1487, 1492, 1496, 1502, 1504, 1512, 1516, 1521, 2961, 2992, 3017, 3022, 3026, 3029, 3032, 3036, 3038, 3038, 3052, 3065, 3075, 3076, 3091, 3094, 3096, 3102, 3108, 3137
Zero-point energy: 8.073 eV
Entropy at 298.15 K (vibrations below 60 cm^-1 counted as 60): 437.4 J/(mol K)
Rotational constants (GHz): 1.791, 0.610, 0.498

CC(=O)OCNC(=O)OCF, C5H8FNO4:

19
CC(=O)OCNC(=O)OCF
H -0.708 0.464 1.300
O 1.655 0.488 1.905
H 3.219 0.813 -0.659
N -0.788 -0.346 0.710
H -3.529 0.171 -1.822
C 2.104 -0.045 0.920
C -1.597 -0.278 -0.377
O -1.694 -1.104 -1.245
F -2.436 1.737 -2.395
C 0.185 -1.373 0.831
H 3.992 0.916 0.936
O -2.330 0.874 -0.316
C -3.154 1.106 -1.418
O 1.452 -1.016 0.253
H -3.935 1.778 -1.080
H 0.340 -1.604 1.880
H 3.955 -0.626 0.033
C 3.412 0.285 0.273
H -0.144 -2.238 0.270

Frequencies (harmonic, cm-1): 28, 51, 62, 80, 90, 103, 150, 207, 311, 338, 378, 448, 532, 574, 606, 619, 695, 708, 794, 856, 919, 995, 1050, 1074, 1076, 1090, 1147, 1195, 1213, 1244, 1297, 1325, 1346, 1409, 1446, 1461, 1481, 1487, 1490, 1518, 1557, 1792, 1828, 3068, 3110, 3117, 3145, 3184, 3186, 3197, 3649
Zero-point energy: 3.951 eV
Entropy at 298.15 K (vibrations below 60 cm^-1 counted as 60): 457.1 J/(mol K)
Rotational constants (GHz): 2.127, 0.508, 0.479

Cc1cccc(NN)c1C, C8H12N2:

22
Cc1cccc(NN)c1C
N 2.200 0.478 0.175
C -1.471 -1.155 -0.981
C 0.901 -0.932 -1.327
N 3.292 0.509 -0.716
H 0.709 0.831 2.359
H 2.967 0.672 -1.665
C 0.975 -0.056 -0.246
H -2.866 1.121 0.869
C -0.324 -1.480 -1.687
C -0.054 1.192 1.667
H 3.740 -0.397 -0.699
H -3.527 -0.436 0.379
H -0.986 1.281 2.214
H 0.238 2.200 1.357
C -0.183 0.268 0.488
H -2.423 -1.578 -1.268
H 1.791 -1.198 -1.877
H 2.117 1.368 0.636
C -1.410 -0.281 0.107
H -2.632 -0.292 1.888
H -0.378 -2.162 -2.525
C -2.676 0.048 0.853

Frequencies (harmonic, cm-1): 94, 128, 178, 188, 215, 238, 281, 340, 357, 373, 472, 505, 528, 534, 582, 625, 729, 758, 784, 824, 882, 893, 964, 977, 1010, 1044, 1066, 1075, 1120, 1185, 1203, 1221, 1282, 1320, 1326, 1343, 1414, 1419, 1463, 1490, 1494, 1500, 1511, 1523, 1545, 1642, 1652, 1693, 3017, 3036, 3076, 3099, 3127, 3153, 3178, 3193, 3208, 3445, 3559, 3611
Zero-point energy: 5.188 eV
Entropy at 298.15 K (vibrations below 60 cm^-1 counted as 60): 400.6 J/(mol K)
Rotational constants (GHz): 2.215, 1.089, 0.742

COC(=O)/C=[N+](/C)[O-], C4H7NO3:

15
COC(=O)/C=[N+](/C)[O-]
C -0.299 1.039 -0.294
N -0.099 -1.246 0.683
C 1.164 1.952 -1.841
H -1.565 -1.837 2.095
O 0.799 0.838 -1.018
H 2.066 1.642 -2.354
O 0.930 -1.636 0.085
C -0.675 -2.233 1.617
H -0.905 -3.121 1.038
O -0.952 2.060 -0.310
H -1.579 0.078 1.163
H 0.372 2.175 -2.550
H 1.349 2.830 -1.227
C -0.699 -0.079 0.566
H 0.092 -2.463 2.348

Frequencies (harmonic, cm-1): 47, 101, 139, 159, 165, 232, 305, 380, 410, 582, 583, 722, 760, 798, 887, 1004, 1069, 1114, 1149, 1184, 1221, 1223, 1340, 1436, 1470, 1479, 1486, 1497, 1506, 1513, 1611, 1750, 3068, 3080, 3150, 3180, 3186, 3186, 3266
Zero-point energy: 3.189 eV
Entropy at 298.15 K (vibrations below 60 cm^-1 counted as 60): 384.6 J/(mol K)
Rotational constants (GHz): 4.617, 1.275, 1.012